# Reaction enthalpies from bond strengths (calculated, gas phase, 298.15 K, bond dissociation enthalpies in kcal/mol, ±0.5 kcal/mol)

CC(=O)OC(C)OO + ammonia, N → CC(=O)OC(C)N + hydrogen peroxide, OO: ΔH 5.0 kcal/mol
  broken: C-O in CC(=O)OC(C)OO 75.5, N-H in ammonia, N 107.2
  formed: C-N in CC(=O)OC(C)N 90.8, O-H in hydrogen peroxide, OO 86.9

CC(C)C(C)(C)CF + chlorine, ClCl → hydrogen chloride, Cl + CC(C)(Cl)C(C)(C)CF: ΔH -32.1 kcal/mol
  broken: H-C in CC(C)C(C)(C)CF 96.0, Cl-Cl in chlorine, ClCl 57.8
  formed: H-Cl in hydrogen chloride, Cl 103.0, C-Cl in CC(C)(Cl)C(C)(C)CF 82.9

CSCOC(=O)C(N)O + chloromethane, CCl → methane, C + CSC(Cl)OC(=O)C(N)O: ΔH -0.7 kcal/mol
  broken: H-C in CSCOC(=O)C(N)O 95.4, C-Cl in chloromethane, CCl 83.6
  formed: H-C in methane, C 104.7, C-Cl in CSC(Cl)OC(=O)C(N)O 75.0